## Calculated isomers (gas phase, 298.15 K)

### C8H15N3O4 (±0.03 eV)

| isomer | relative enthalpy (eV) |
| --- | --- |
| O=C[C@H]1CNC[C@](CO)(NC[N+](=O)[O-])C1 | 4.598 |
| COC(=O)[C@H]1CCNC[C@H]([N+](=O)[O-])[C@H]1N | 3.958 |
| CC(C)[C@H](C[N+](=O)[O-])C(=O)NCC(N)=O | 2.731 |
| CC(=O)NC[C@H](OC(C)=O)C(=O)NCN | 0.044 |
| CC(=O)NC[C@H](N)C(=O)NCOC(C)=O | 0.000 |

### C8H15ClO (±0.009 eV)

| isomer | relative enthalpy (eV) |
| --- | --- |
| CC(C)[C@H]1CCC[C@@H](Cl)O1 | 0.098 |
| CC(C)[C@H]1CCC[C@H](Cl)O1 | 0.000 |

### C15H23N3S (±0.013 eV)

| isomer | relative enthalpy (eV) |
| --- | --- |
| c1[nH]nc2c1N[C@H]1CCC[C@H]1[C@@H](SC1CCCC1)C2 | 0.073 |
| c1[nH]nc2c1N[C@H]1CCC[C@H]1[C@H](SC1CCCC1)C2 | 0.048 |
| c1[nH]nc2c1N[C@H]1CCC[C@@H]1[C@@H](SC1CCCC1)C2 | 0.000 |
| c1[nH]nc2c1N[C@H]1CCC[C@@H]1[C@H](SC1CCCC1)C2 | 0.000 |

### C10H11ClO2S2 (±0.03 eV)

| isomer | relative enthalpy (eV) |
| --- | --- |
| C[S@](=O)COC(=S)Cc1ccc(Cl)cc1 | 1.733 |
| C[S@](=O)CSC(=O)Cc1ccc(Cl)cc1 | 1.008 |
| COC(=O)CSSCc1ccc(Cl)cc1 | 0.146 |
| CC(=O)OCSSCc1ccc(Cl)cc1 | 0.000 |